Computed reaction energies (isolated molecules, 298.15 K, machine-learned potential, ±0.03 eV)

| reaction | type | reaction enthalpy (eV) |
| --- | --- | --- |
| CCC=C(C#N)c1ccncc1 + water (O) = CCCC(O)(C#N)c1ccncc1 | reverse of the loss of water | -0.179 |
| CCCC(O)(C#N)c1ccnc([N+](=O)[O-])c1 + water (O) = CCCC(O)(C#N)c1ccncc1 + nitric acid (O[N+](=O)[O-]) | reverse of the nitration of the aromatic ring with nitric acid | 1.201 |
| acetic acid (CC(=O)O) + COC(=O)c1ccc(C(C)C)c(O)c1 = COC(=O)c1ccc(C(C)C)c(OC(C)=O)c1 + water (O) | reverse of the hydrolysis of the C(=O)-O bond | 0.058 |
| COC(=O)c1ccc(C(C)C)c(OC(C)=O)c1Cl + hydrogen chloride (Cl) = COC(=O)c1ccc(C(C)C)c(OC(C)=O)c1 + chlorine (ClCl) | reverse of the chlorination of the aromatic ring | 0.999 |
| CC(Br)CC=CN(C)CO = C=CCC=CN(C)CO + hydrogen bromide (Br) | reverse of the addition of hydrogen bromide to the C=C bond | 0.908 |
| C=CCC1CC=CCC1N(C)CO = C=CCC=CN(C)CO + 1,3-butadiene (C=CC=C) | reverse of the Diels-Alder reaction with 1,3-butadiene | 1.453 |
| CSC=CC1CC1 + hydrogen bromide (Br) = CSCC(Br)C1CC1 | reverse of the loss of hydrogen bromide | -0.753 |
| CSCC(Br)C(C)C = CSCC(Br)C1CC1 + hydrogen ([H][H]) | reverse of the opening of the three-membered ring with hydrogen | 1.622 |
| CCC(=O)[SiH3] + formic acid (O=CO) = O=C(O)CC(=O)[SiH3] + methane (C) | reverse of the exchange of groups with methane | -0.349 |
| COC(=O)CC(=O)[SiH3] + water (O) = O=C(O)CC(=O)[SiH3] + methanol (CO) | reverse of the esterification with methanol | 0.231 |
| C#CCC(Cl)c1cccc(CO)c1 + hydrogen chloride (Cl) = C#CCCc1cccc(CO)c1 + chlorine (ClCl) | reverse of the chlorination of a saturated carbon | 1.268 |
| C#CCCc1cc(CO)ccc1[N+](=O)[O-] + water (O) = C#CCCc1cccc(CO)c1 + nitric acid (O[N+](=O)[O-]) | reverse of the nitration of the aromatic ring with nitric acid | 1.225 |